Computed isomers (gas phase, 298.15 K):

C3H6NO3P (±0.4 kcal/mol):

isomer	relative enthalpy (kcal/mol)
O=[N+]([O-])[P@H]C[C@H]1CO1	166.1
NC(=O)[P@H]CC(=O)O	54.0
NC(=O)C[P@H]C(=O)O	52.9
N#CCCP(=O)(O)O	0.0

C16H29NO (±0.3 kcal/mol):

isomer	relative enthalpy (kcal/mol)
OCC[C@H]1CCC[C@]23CCCC[C@H]2CCNC[C@@H]13	3.7
OCC[C@H]1CCC[C@]23CCCC[C@@H]2CCNC[C@@H]13	2.9
OCC[C@H]1CCC[C@@]23CCCC[C@H]2CCNC[C@H]13	1.1
OCC[C@H]1CCC[C@]23CCCC[C@@H]2CCNC[C@H]13	0.0

C8H17NOSi (±0.2 kcal/mol):

isomer	relative enthalpy (kcal/mol)
C=C(C)/C(C[Si](C)(C)C)=N\O	5.3
C=C(C)/C(C[Si](C)(C)C)=N/O	0.0

C9H14S (±0.2 kcal/mol):

isomer	relative enthalpy (kcal/mol)
C=C[C@H](S/C=C/C)C(=C)C	0.4
C=C[C@H](S/C=C\C)C(=C)C	0.0

C10H18N2O3 (±0.7 kcal/mol):

isomer	relative enthalpy (kcal/mol)
O=[N+]([O-])[C@H]1CNCCC[C@@H]2CCOC[C@@H]21	77.1
C[C@H]1CO[C@H]2N[C@@H]([N+](=O)[O-])C[C@H](C)[C@H]2C1	61.0
O=C(OC1CCC1)[C@H]1CCCN[C@@H]1NO	46.9
C1C[C@H]2O[C@H]3COCN[C@H]3C[C@@H]2NCO1	33.2
O=C(O[C@H]1CNCOC1)N1CCCCC1	0.0

C12H17N4O2P (±0.3 kcal/mol):

isomer	relative enthalpy (kcal/mol)
COc1cc(N)cc([P@](C)C[C@H](O)n2ccnc2)n1	0.6
COc1cc(N)cc([P@](C)C[C@@H](O)n2ccnc2)n1	0.0

C11H14N4O3 (±0.3 kcal/mol):

isomer	relative enthalpy (kcal/mol)
CC(=O)NC1(CC(=O)n2cc(/C=N/O)cn2)CC1	0.4
CC(=O)NC1(CC(=O)n2cc(/C=N\O)cn2)CC1	0.0

C7H8ClNO (±0.5 kcal/mol):

isomer	relative enthalpy (kcal/mol)
C=C(C)c1cc(CCl)on1	37.7
C=C(C)c1cc(CCl)no1	36.4
N[C@H](Cl)Oc1ccccc1	0.0